**Enthalpies of isomers (calculated, gas phase, 298.15 K)**

C8H8O2 (±0.009 eV):

isomer,enthalpy above the lowest of these (eV)
O=C[C@H]1C[C@@H]1c1ccco1,0.000
O=C[C@H]1C[C@H]1c1ccco1,0.079

C15H24N4O (±0.013 eV):

isomer,enthalpy above the lowest of these (eV)
CC(C)(C)[C@]1(NC(=O)c2c[nH]nn2)CC[C@H]2CCC[C@H]21,0.000
CC(C)(C)[C@]1(NC(=O)c2c[nH]nn2)CC[C@@H]2CCC[C@@H]21,0.049
CC(C)(C)[C@]1(NC(=O)c2c[nH]nn2)CC[C@@H]2CCC[C@H]21,0.290
CC(C)(C)[C@]1(NC(=O)c2c[nH]nn2)CC[C@H]2CCC[C@@H]21,0.376

C9H15OP (±0.009 eV):

isomer,enthalpy above the lowest of these (eV)
CP(C)/C=C/C(=O)CC1CC1,0.000
CP(C)/C=C\C(=O)CC1CC1,0.045

C16H15N5O (±0.04 eV):

isomer,enthalpy above the lowest of these (eV)
C[C@H](c1ccccc1OCCC#N)n1nnc2cccnc21,0.000
c1cc2c(cn1)C[C@H]2Oc1ccc(CNc2cnn[nH]2)cc1,1.531

C14H17F2N5O (±0.04 eV):

isomer,enthalpy above the lowest of these (eV)
CNc1ccccc1CNc1cc(C(F)(F)NC)c(O)nn1,0.000
CN(N)c1ccc(C(N)(F)F)c(Cc2ccnnc2)c1CO,1.291

C10H15NO (±0.01 eV):

isomer,enthalpy above the lowest of these (eV)
CC(C)[C@H]1C[C@H](C#N)CCC1=O,0.000
CC(C)[C@H]1C[C@@H](C#N)CCC1=O,0.027